Calculated deprotonation enthalpies of N#Cc1ccnc(O)c1 (gas phase, 298.15 K, ±0.5 kcal/mol):

ion formed: atom; deprotonation enthalpy (kcal/mol)
- N#Cc1ccnc([O-])c1: O; 334.4